Computed positions (Å) and forces (eV/Å, ±0.009), distorted molecules. Atoms in the order of the SMILES, hydrogens last

## COC/C=C\C=N/C(F)(F)F

Energy above the relaxed shape: 1.579 eV

19
positions, forces
C -0.670 2.404 -2.000 1.565 -0.947 -1.581
O -0.385 1.388 -1.093 1.536 0.035 0.099
C 1.015 1.482 -0.797 -1.592 -5.040 -0.341
C 1.354 0.319 0.129 0.997 -0.509 1.804
C 0.575 -0.672 0.747 4.385 1.670 -0.690
C -0.795 -0.949 0.531 1.454 -3.103 2.818
N -1.389 -1.954 1.078 -1.895 1.891 -2.277
C -0.820 -2.888 1.941 0.826 5.024 -2.036
F 0.135 -3.522 1.389 3.447 -1.801 -1.183
F -1.691 -3.696 2.226 -4.377 -4.437 2.400
F -0.410 -2.239 3.002 1.057 0.216 2.200
H -0.115 2.294 -2.992 -0.255 0.200 1.321
H -1.660 2.296 -2.244 -2.488 0.116 -0.454
H -0.466 3.316 -1.523 0.204 1.635 0.172
H 1.273 2.375 -0.374 0.655 2.489 1.033
H 1.595 1.252 -1.696 0.030 0.549 -0.228
H 2.490 0.341 0.432 -2.288 -0.185 -0.594
H 1.218 -1.327 1.381 -0.990 0.460 -0.503
H -1.238 -0.293 -0.088 -2.271 1.738 -1.960

## Oc1cccc(/C=C/c2ccncc2)c1

Energy above the relaxed shape: 0.293 eV

26
positions, forces
O 1.211 -0.863 -4.338 0.276 0.025 0.043
C 0.115 -0.739 -3.537 -1.142 -0.334 -1.361
C -1.194 -0.914 -4.108 0.936 1.491 6.817
C -2.253 -0.754 -3.153 0.635 -0.321 -1.606
C -2.038 -0.463 -1.813 0.189 -0.035 -0.223
C -0.738 -0.307 -1.321 0.027 -0.004 0.021
C -0.565 -0.005 0.101 0.019 0.004 -0.023
C 0.603 0.188 0.736 -0.032 0.002 0.013
C 0.756 0.488 2.160 -0.012 -0.002 -0.004
C 2.035 0.643 2.693 0.021 0.004 0.006
C 2.191 0.928 4.044 -0.030 -0.005 -0.009
N 1.173 1.069 4.894 0.014 0.001 0.022
C -0.054 0.920 4.381 0.002 0.003 -0.021
C -0.313 0.636 3.050 0.000 -0.005 -0.002
C 0.339 -0.447 -2.201 -0.225 -0.034 -0.114
H 0.926 -1.053 -5.233 0.026 0.006 0.048
H -1.346 -1.124 -5.069 -0.587 -0.793 -3.621
H -3.261 -0.874 -3.525 -0.113 0.022 0.118
H -2.878 -0.355 -1.140 -0.003 -0.014 -0.050
H -1.488 0.062 0.664 -0.009 0.002 0.008
H 1.530 0.123 0.180 0.010 -0.003 -0.005
H 2.906 0.542 2.059 0.003 0.000 -0.005
H 3.181 1.049 4.463 0.009 0.003 0.003
H -0.875 1.036 5.077 0.000 -0.001 0.003
H -1.338 0.534 2.722 0.004 0.001 -0.003
H 1.361 -0.336 -1.869 -0.017 -0.015 -0.053

## CC(=O)CC/N=C/CCl

Energy above the relaxed shape: 0.960 eV

19
positions, forces
C -0.669 -1.518 2.423 0.046 0.752 2.530
C -0.689 -1.083 0.994 -3.922 1.224 0.503
O -1.656 -0.389 0.605 2.211 -1.147 0.317
C 0.352 -1.600 0.117 3.132 2.438 -0.164
C 0.443 -0.826 -1.206 0.329 0.384 -0.362
N 0.828 0.560 -1.036 3.640 -1.573 1.897
C 0.141 1.536 -1.296 -4.322 1.140 -0.827
C 0.479 3.023 -1.037 0.602 -3.469 0.932
Cl 0.397 3.791 -2.547 0.010 1.289 -1.465
H -0.660 -2.603 2.529 0.156 -0.096 -0.276
H -1.586 -1.164 3.036 1.567 -0.294 -1.330
H 0.284 -1.157 2.956 -1.327 -0.429 -0.793
H 0.243 -2.630 -0.079 -0.188 -1.286 -0.052
H 1.348 -1.428 0.684 -1.378 -0.562 -0.895
H -0.516 -0.834 -1.679 -0.820 -0.411 -0.591
H 1.215 -1.282 -1.854 -0.509 0.103 0.315
H -0.900 1.297 -1.694 0.746 0.865 0.140
H 1.485 2.918 -0.644 0.227 0.814 0.027
H -0.203 3.432 -0.313 -0.200 0.258 0.093

## BCC(F)(F)F

Energy above the relaxed shape: 0.157 eV

10
positions, forces
B 1.124 -0.573 0.782 0.027 0.121 -0.016
C 0.405 0.166 -0.393 0.938 2.088 -0.216
C -1.083 0.288 -0.278 -0.001 0.152 0.005
F -1.626 0.918 -1.330 -0.007 -0.004 0.002
F -1.673 -0.913 -0.198 0.030 -0.011 -0.001
F -1.439 0.977 0.815 -0.007 -0.023 -0.013
H 2.304 -0.698 0.724 0.005 -0.019 -0.001
H 0.524 -0.999 1.712 -0.008 -0.003 -0.001
H 0.866 1.271 -0.506 -1.003 -2.388 0.251
H 0.638 -0.337 -1.336 0.025 0.088 -0.010

## CC(=O)/N=C\C=C/C(C)C

Energy above the relaxed shape: 0.316 eV

23
positions, forces
C -3.400 1.977 -1.426 0.704 -0.814 0.891
C -2.876 1.697 -0.004 -0.103 -0.354 -1.592
O -3.543 1.186 0.854 -0.278 -0.033 0.597
N -1.550 2.091 0.178 -0.642 1.169 0.274
C -0.601 1.279 0.307 -0.458 -2.786 -0.605
C -0.709 -0.216 0.136 -0.557 1.977 0.201
C 0.326 -1.039 0.181 0.964 -1.624 -0.328
C 1.820 -0.768 0.375 -1.921 2.003 -0.852
C 2.218 -1.324 1.667 0.821 -1.425 2.437
C 2.606 -1.320 -0.790 0.183 0.458 -0.490
H -2.805 1.401 -2.143 -0.090 0.040 0.146
H -3.247 3.003 -1.640 0.067 1.016 -0.307
H -4.439 1.713 -1.505 -0.304 -0.100 0.066
H 0.372 1.622 0.494 1.174 0.826 0.291
H -1.710 -0.587 -0.033 0.003 -0.151 0.076
H 0.092 -2.120 0.053 0.235 0.716 0.070
H 1.950 0.341 0.425 0.068 -0.746 -0.195
H 3.290 -1.172 1.851 -0.222 0.107 0.037
H 1.656 -0.952 2.560 0.378 0.022 -0.904
H 2.084 -2.422 1.700 -0.027 0.346 -0.165
H 2.482 -2.386 -0.851 -0.089 -0.574 -0.036
H 3.672 -1.123 -0.664 -0.058 0.045 -0.028
H 2.276 -0.888 -1.749 0.153 -0.119 0.412

## COC(O)(CC#N)CC#N

Energy above the relaxed shape: 0.239 eV

18
positions, forces
C -0.788 0.659 1.880 -0.178 1.333 0.450
O -0.615 -0.341 0.905 0.549 -0.181 -0.028
C 0.351 -0.071 -0.059 -0.021 0.220 -1.338
O 1.668 0.100 0.409 -0.705 0.332 0.217
C 0.310 -1.279 -1.026 -1.972 0.293 0.606
C 0.789 -2.443 -0.313 -0.257 0.070 -0.635
N 1.197 -3.370 0.230 0.334 -0.570 0.509
C 0.056 1.241 -0.846 2.202 -1.174 -0.979
C -1.214 1.259 -1.476 -3.211 -0.034 -0.991
N -2.294 1.260 -1.937 1.836 -0.015 0.652
H -1.328 1.550 1.467 0.260 -0.773 0.273
H 0.167 1.031 2.294 -0.309 -0.371 -0.226
H -1.381 0.230 2.692 0.120 0.050 -0.295
H 1.893 -0.688 0.906 0.174 -0.263 0.180
H 0.882 -1.092 -1.897 0.895 0.192 -0.671
H -0.739 -1.438 -1.394 0.845 0.043 0.582
H 0.841 1.349 -1.648 -0.630 -0.171 0.833
H 0.181 2.071 -0.211 0.067 1.022 0.860

## C=C(C)CCOC=O

Energy above the relaxed shape: 6.338 eV

18
positions, forces
C -1.053 -1.244 1.199 -2.765 0.606 2.804
C -0.686 -0.641 0.173 -6.593 7.237 -4.509
C -1.731 0.734 -0.396 -1.705 -5.317 -0.987
C 0.122 -0.966 -0.850 7.802 -1.151 -3.100
C 1.306 0.282 -0.937 9.687 -18.786 4.536
O 1.917 0.123 0.381 -0.582 3.173 -0.168
C 1.596 1.238 1.213 9.853 -13.005 3.616
O 0.917 2.030 0.962 -8.972 11.211 -3.252
H -1.927 -0.958 1.704 -0.634 0.339 1.019
H -0.499 -1.998 1.482 2.384 -4.228 1.813
H -1.094 1.515 -0.584 1.019 2.273 0.171
H -2.163 0.410 -1.481 1.121 0.455 2.409
H -2.667 0.859 0.221 1.502 0.293 -0.291
H 0.661 -1.921 -0.511 -0.130 1.127 -0.909
H 0.024 -1.013 -1.948 -1.744 -0.258 0.718
H 0.823 0.945 -1.185 -7.604 13.065 -4.165
H 2.147 -0.279 -1.592 -2.148 2.274 0.808
H 2.161 0.976 2.158 -0.492 0.692 -0.513

## C=C[C@H](OC/C=C\C1CCC1)S(C)(=O)=O

Energy above the relaxed shape: 7.488 eV

33
positions, forces
C 1.870 1.442 -3.013 2.776 5.465 -10.242
C 1.715 0.551 -2.253 0.856 -13.514 7.389
C 1.111 0.570 -0.947 0.278 0.498 3.438
O 0.638 1.885 -0.596 5.204 -0.739 -3.684
C -0.403 2.012 0.156 -5.626 -5.329 1.316
C -1.706 1.217 -0.540 3.783 4.908 0.623
C -2.218 0.180 -0.058 -1.902 -7.612 3.689
C -1.745 -0.828 1.086 1.911 2.984 0.066
C -1.354 -2.235 0.716 1.219 -2.768 -2.461
C -2.723 -2.797 1.270 -0.161 10.126 -6.106
C -2.726 -1.374 2.045 -6.095 -1.093 -4.237
S 2.412 -0.045 0.397 -9.542 18.202 3.903
C 3.537 1.250 0.193 2.193 2.454 4.117
O 2.821 -1.187 0.008 6.149 -15.464 -4.390
O 1.737 0.238 1.671 1.263 -1.117 -1.328
H 2.305 1.113 -3.979 -0.006 1.090 0.538
H 1.379 2.313 -2.960 -1.262 3.293 0.323
H 2.301 -0.645 -2.503 -1.970 3.661 0.866
H 0.412 -0.200 -0.678 -0.948 -0.283 -0.629
H -0.292 1.504 1.121 -0.012 0.552 0.135
H -0.772 2.954 0.227 -0.302 3.070 0.331
H -2.207 1.707 -1.321 -0.318 0.740 -1.132
H -3.067 -0.376 -0.415 -0.732 0.685 -1.075
H -0.999 -0.334 1.682 0.802 0.320 -0.088
H -1.127 -2.393 -0.437 -0.421 0.055 2.220
H -0.500 -2.730 1.297 -0.914 1.230 -0.714
H -3.509 -2.631 0.334 1.703 -0.669 2.416
H -2.865 -3.637 1.653 -0.820 -7.153 3.536
H -3.785 -0.924 2.067 1.430 -0.352 -0.180
H -2.475 -1.430 2.989 1.933 -0.305 4.699
H 4.231 0.987 1.085 -0.558 0.508 -1.320
H 3.278 2.387 0.441 -0.468 -2.851 -0.497
H 4.142 1.290 -0.659 0.560 -0.592 -1.519